Conformers (computed, isolated molecules, atoms numbered as in the SMILES, hydrogens last, ±0.004 eV)

CS/C=C/[C@@H]1C[C@H]1NC(C)=O:

{"conformer": "1", "shape": "C1-S2-C3-C4 161°; C3-C4-C5-C6 118°; C6-C7-N8-C9 154°; C7-N8-C9-C10 178°", "relative_energy_ev": 0.000}
{"conformer": "2", "shape": "C1-S2-C3-C4 -143°; C3-C4-C5-C6 -149°; C6-C7-N8-C9 149°; C7-N8-C9-C10 -9°", "relative_energy_ev": 0.005}
{"conformer": "3", "shape": "C1-S2-C3-C4 -138°; C3-C4-C5-C6 -146°; C6-C7-N8-C9 -71°; C7-N8-C9-C10 -176°", "relative_energy_ev": 0.007}
{"conformer": "4", "shape": "C1-S2-C3-C4 147°; C3-C4-C5-C6 -13°; C6-C7-N8-C9 148°; C7-N8-C9-C10 -10°", "relative_energy_ev": 0.040}
{"conformer": "5", "shape": "C1-S2-C3-C4 -149°; C3-C4-C5-C6 -27°; C6-C7-N8-C9 -75°; C7-N8-C9-C10 -174°", "relative_energy_ev": 0.041}

CS/C=C\[C@@H]1C[C@@H]1NC(C)=O:

{"conformer": "1", "shape": "C1-S2-C3-C4 178°; C3-C4-C5-C6 148°; C6-C7-N8-C9 74°; C7-N8-C9-C10 177°", "relative_energy_ev": 0.000}
{"conformer": "2", "shape": "C1-S2-C3-C4 164°; C3-C4-C5-C6 -162°; C6-C7-N8-C9 -152°; C7-N8-C9-C10 7°", "relative_energy_ev": 0.003}
{"conformer": "3", "shape": "C1-S2-C3-C4 -176°; C3-C4-C5-C6 144°; C6-C7-N8-C9 70°; C7-N8-C9-C10 178°", "relative_energy_ev": 0.009}
{"conformer": "4", "shape": "C1-S2-C3-C4 179°; C3-C4-C5-C6 -56°; C6-C7-N8-C9 -148°; C7-N8-C9-C10 -175°", "relative_energy_ev": 0.026}
{"conformer": "5", "shape": "C1-S2-C3-C4 176°; C3-C4-C5-C6 160°; C6-C7-N8-C9 80°; C7-N8-C9-C10 -5°", "relative_energy_ev": 0.045}

CS/C=C\[C@@H]1C[C@H]1NC(C)=O:

{"conformer": "1", "shape": "C1-S2-C3-C4 176°; C3-C4-C5-C6 -155°; C6-C7-N8-C9 147°; C7-N8-C9-C10 -11°", "relative_energy_ev": 0.000}
{"conformer": "2", "shape": "C1-S2-C3-C4 174°; C3-C4-C5-C6 136°; C6-C7-N8-C9 -72°; C7-N8-C9-C10 -175°", "relative_energy_ev": 0.025}
{"conformer": "3", "shape": "C1-S2-C3-C4 177°; C3-C4-C5-C6 133°; C6-C7-N8-C9 -76°; C7-N8-C9-C10 -172°", "relative_energy_ev": 0.026}
{"conformer": "4", "shape": "C1-S2-C3-C4 179°; C3-C4-C5-C6 -53°; C6-C7-N8-C9 145°; C7-N8-C9-C10 174°", "relative_energy_ev": 0.027}
{"conformer": "5", "shape": "C1-S2-C3-C4 176°; C3-C4-C5-C6 164°; C6-C7-N8-C9 -80°; C7-N8-C9-C10 10°", "relative_energy_ev": 0.064}